**Conformers (calculated, gas phase, atoms numbered as in the SMILES, hydrogens last, ±0.004 eV)**

**N#C[C@H]1CCC(=O)[C@H](Br)C1**

conformer,shape,ΔE (eV)
1,differs in other angles,0.000
2,differs in other angles,0.167
3,differs in other angles,0.256

**N#C[C@H]1CCC(=O)[C@@H](Br)C1**

conformer,shape,ΔE (eV)
1,differs in other angles,0.000
2,differs in other angles,0.001
3,differs in other angles,0.108
4,differs in other angles,0.154

**CN(C)[C@H]1CO[C@H]2CC[C@@](N)(CO)N[C@@H]12**

conformer,shape,ΔE (eV)
1,C1-N2-C4-C5 177°; C9-C10-N11-H30 53°; C9-C10-C12-O13 62°; C10-C12-O13-H34 37°; O6 on C7 axial; N11 on C10 axial; C12 on C10 equatorial; C4 on C15 equatorial; hydrogen bond O13-H···N14 2.22 Å,0.000
2,C1-N2-C4-C5 62°; C9-C10-N11-H30 60°; C9-C10-C12-O13 62°; C10-C12-O13-H34 169°; O6 on C7 axial; N11 on C10 axial; C12 on C10 equatorial; C4 on C15 equatorial,0.060
3,C1-N2-C4-C5 55°; C9-C10-N11-H30 169°; C9-C10-C12-O13 -69°; C10-C12-O13-H34 170°,0.143
4,C1-N2-C4-C5 60°; C9-C10-N11-H30 45°; C9-C10-C12-O13 179°; C10-C12-O13-H34 46°; hydrogen bond O13-H···N11 2.20 Å,0.145
5,C1-N2-C4-C5 102°; C9-C10-N11-H30 54°; C9-C10-C12-O13 62°; C10-C12-O13-H34 35°; O6 on C7 axial; N11 on C10 axial; C12 on C10 equatorial; C4 on C15 equatorial; hydrogen bond O13-H···N14 2.21 Å,0.170

**CN(C)[C@H]1CO[C@@H]2CC[C@](N)(CO)N[C@H]21**

conformer,shape,ΔE (eV)
1,C1-N2-C4-C5 30°; C9-C10-N11-H30 -164°; C9-C10-C12-O13 -176°; C10-C12-O13-H34 38°; O6 on C7 equatorial; N11 on C10 equatorial; C12 on C10 axial; C4 on C15 equatorial; hydrogen bond O13-H···N14 2.12 Å,0.000
2,C1-N2-C4-C5 -52°; C9-C10-N11-H30 -163°; C9-C10-C12-O13 -177°; C10-C12-O13-H34 40°; O6 on C7 equatorial; N11 on C10 equatorial; C12 on C10 axial; C4 on C15 equatorial; hydrogen bond O13-H···N14 2.12 Å,0.057
3,C1-N2-C4-C5 69°; C9-C10-N11-H30 56°; C9-C10-C12-O13 60°; C10-C12-O13-H34 41°; O6 on C7 equatorial; N11 on C10 equatorial; C12 on C10 axial; C4 on C15 equatorial; hydrogen bond O13-H···N11 2.22 Å,0.064
4,C1-N2-C4-C5 -66°; C9-C10-N11-H30 73°; C9-C10-C12-O13 -176°; C10-C12-O13-H34 -171°; O6 on C7 equatorial; N11 on C10 equatorial; C12 on C10 axial; C4 on C15 equatorial,0.097
5,C1-N2-C4-C5 32°; C9-C10-N11-H30 -179°; C9-C10-C12-O13 61°; C10-C12-O13-H34 -177°; O6 on C7 equatorial; N11 on C10 equatorial; C12 on C10 axial; C4 on C15 equatorial,0.136

**C#CC[C@H](C)[C@H]1C[C@@H]([N+](=O)[O-])[C@H]2CCC[C@](C)(NC)[C@@H]2[C@H]1C=O**

conformer,shape,ΔE (eV)
1,C2-C3-C4-C5 72°; C3-C4-C6-C7 -174°; C7-C8-N9-O10 -132°; C15-C16-N18-C19 58°; C20-C21-C22-O23 -130°,0.000
2,C2-C3-C4-C5 -54°; C3-C4-C6-C7 -176°; C7-C8-N9-O10 -131°; C15-C16-N18-C19 54°; C20-C21-C22-O23 -124°,0.132
3,C2-C3-C4-C5 63°; C3-C4-C6-C7 -179°; C7-C8-N9-O10 -128°; C15-C16-N18-C19 169°; C20-C21-C22-O23 -125°,0.167
4,C2-C3-C4-C5 -175°; C3-C4-C6-C7 -69°; C7-C8-N9-O10 53°; C15-C16-N18-C19 54°; C20-C21-C22-O23 -115°,0.221
5,C2-C3-C4-C5 -172°; C3-C4-C6-C7 83°; C7-C8-N9-O10 54°; C15-C16-N18-C19 166°; C20-C21-C22-O23 -124°,0.229

**C#CC[C@H](C)[C@H]1C[C@@H]([N+](=O)[O-])[C@@H]2CCC[C@](C)(NC)[C@H]2[C@H]1C=O**

conformer,shape,ΔE (eV)
1,C2-C3-C4-C5 71°; C3-C4-C6-C7 -174°; C7-C8-N9-O10 -113°; C15-C16-N18-C19 -69°; C20-C21-C22-O23 -135°; C4 on C6 equatorial; N9 on C8 equatorial; C13 on C12 equatorial; C16 on C20 equatorial; C22 on C21 axial; C8 on C12 equatorial; C17 on C16 axial; N18 on C16 equatorial; C21 on C20 equatorial,0.000
2,C2-C3-C4-C5 69°; C3-C4-C6-C7 -175°; C7-C8-N9-O10 69°; C15-C16-N18-C19 65°; C20-C21-C22-O23 -144°; C4 on C6 equatorial; N9 on C8 equatorial; C13 on C12 equatorial; C16 on C20 equatorial; C22 on C21 axial; C8 on C12 equatorial; C17 on C16 axial; N18 on C16 equatorial; C21 on C20 equatorial,0.037
3,C2-C3-C4-C5 -55°; C3-C4-C6-C7 -177°; C7-C8-N9-O10 -112°; C15-C16-N18-C19 -69°; C20-C21-C22-O23 -129°; C4 on C6 equatorial; N9 on C8 equatorial; C13 on C12 equatorial; C16 on C20 equatorial; C22 on C21 axial; C8 on C12 equatorial; C17 on C16 axial; N18 on C16 equatorial; C21 on C20 equatorial,0.101
4,C2-C3-C4-C5 -56°; C3-C4-C6-C7 -178°; C7-C8-N9-O10 -112°; C15-C16-N18-C19 68°; C20-C21-C22-O23 -140°; C4 on C6 equatorial; N9 on C8 equatorial; C13 on C12 equatorial; C16 on C20 equatorial; C22 on C21 axial; C8 on C12 equatorial; C17 on C16 axial; N18 on C16 equatorial; C21 on C20 equatorial,0.118
5,C2-C3-C4-C5 67°; C3-C4-C6-C7 96°; C7-C8-N9-O10 -113°; C15-C16-N18-C19 -67°; C20-C21-C22-O23 -131°; C4 on C6 equatorial; N9 on C8 equatorial; C13 on C12 equatorial; C16 on C20 equatorial; C22 on C21 axial; C8 on C12 equatorial; C17 on C16 axial; N18 on C16 equatorial; C21 on C20 equatorial,0.127